Computed deprotonation enthalpies (isolated molecules, 298.15 K, from a machine-learned potential, ±0.6 kcal/mol)

**CCc1cc2cccc(S(C)(=O)=O)c2[nH]1**

ion formed: atom | deprotonation enthalpy (kcal/mol)
- CCc1cc2cccc(S(C)(=O)=O)c2[n-]1: N | 339.5
- [CH2-]S(=O)(=O)c1cccc2cc(CC)[nH]c12: C | 361.3

**CCc1cc2cccc(SC)c2[nH]1**

- CCc1cc2cccc(SC)c2[n-]1: N | 345.7